**Bond strengths, computed (isolated molecules, 298.15 K, ±1.8 kJ/mol)**

**CN(C)COCCl**

bond	radicals formed	bond dissociation enthalpy (kJ/mol)
C-N	methyl radical, [CH3] + C[N]COCCl	333.6
C-O	[CH2]N(C)C + [O]CCl	343.0
C-N	C[N]C + [CH2]OCCl	345.3
C-Cl	[CH2]OCN(C)C + chlorine atom, [Cl]	348.5
C-O	CN(C)C[O] + [CH2]Cl	359.8
C-H	[CH2]N(C)COCCl + hydrogen atom, [H]	393.0
C-H	CN(C)[CH]OCCl + hydrogen atom, [H]	400.6
C-H	CN(C)CO[CH]Cl + hydrogen atom, [H]	401.7

**CN(C)COCF**

bond	radicals formed	bond dissociation enthalpy (kJ/mol)
C-O	[CH2]N(C)C + [O]CF	333.0
C-N	methyl radical, [CH3] + C[N]COCF	333.0
C-N	C[N]C + [CH2]OCF	343.0
C-H	[CH2]N(C)COCF + hydrogen atom, [H]	388.0
C-O	CN(C)C[O] + [CH2]F	389.9
C-H	CN(C)[CH]OCF + hydrogen atom, [H]	397.4
C-H	CN(C)CO[CH]F + hydrogen atom, [H]	418.0
C-F	[CH2]OCN(C)C + fluorine atom, [F]	482.5

**CN(C)COC[N+](=O)[O-]**

bond	radicals formed	bond dissociation enthalpy (kJ/mol)
C-N	[CH2]OCN(C)C + O=[N+][O-]	247.0
C-N	methyl radical, [CH3] + C[N]COC[N+](=O)[O-]	333.8
C-N	C[N]C + [CH2]OC[N+](=O)[O-]	350.3
C-O	[CH2]N(C)C + [O]C[N+](=O)[O-]	351.1
C-O	CN(C)C[O] + [CH2][N+](=O)[O-]	362.7
C-H	[CH2]N(C)COC[N+](=O)[O-] + hydrogen atom, [H]	389.6
C-H	CN(C)CO[CH][N+](=O)[O-] + hydrogen atom, [H]	393.0
C-H	CN(C)[CH]OC[N+](=O)[O-] + hydrogen atom, [H]	395.8